## Calculated bond lengths and angles (isolated molecules, atoms numbered as in the SMILES, hydrogens last)

### N#CC[C@H]1CC[C@H](C#N)CC1

bond     length (Å)
N1#C2    1.156
C2-C3    1.464
C3-C4    1.533
C4-C5    1.526
C5-C6    1.523
C6-C7    1.533
C7-C8    1.465
C8#N9    1.157
C7-C10   1.532
C10-C11  1.524
C11-C4   1.526

angle       value (degrees)
N1-C2-C3    178.1
C2-C3-C4    112.0
C3-C4-C5    111.5
C3-C4-C11   111.6
C5-C4-C11   110.5
C4-C5-C6    111.6
C5-C6-C7    110.5
C6-C7-C8    110.5
C6-C7-C10   110.9
C8-C7-C10   110.6
C7-C8-N9    178.6
C7-C10-C11  110.5
C10-C11-C4  111.5

### C=C(C1CC1)C(F)(F)F

bond   length (Å)
C1=C2  1.331
C2-C3  1.482
C3-C4  1.509
C4-C5  1.501
C2-C6  1.503
C6-F7  1.342
C6-F8  1.341
C6-F9  1.334
C5-C3  1.499

angle     value (degrees)
C1-C2-C3  125.7
C1-C2-C6  119.8
C3-C2-C6  114.4
C2-C3-C4  119.4
C2-C3-C5  120.9
C4-C3-C5  59.9
C3-C4-C5  59.7
C4-C5-C3  60.4
C2-C6-F7  110.9
C2-C6-F8  111.4
C2-C6-F9  113.3
F7-C6-F8  106.7
F7-C6-F9  107.1
F8-C6-F9  107.1